Tautomeric equilibria, calculated (isolated molecules, 298.15 K, ±1.9 kJ/mol):

| tautomer A | tautomer B | ΔH (A to B) (kJ/mol) | ΔG (A to B) (kJ/mol) | B at equilibrium (%) |
| --- | --- | --- | --- | --- |
| CC(=O)CCSSCc1ccc(Cl)cc1 | C=C(O)CCSSCc1ccc(Cl)cc1 | 52.3 | 53.3 | <1 |
| CC(=O)CCSSCc1ccc(Cl)cc1 | CC(O)=CCSSCc1ccc(Cl)cc1 | 38.1 | 38.0 | <1 |
| CC(=O)CSSCC1CO1 | C=C(O)CSSCC1CO1 | 41.3 | 46.7 | <1 |
| CC(=O)CSSCC1CO1 | CC(O)=CSSCC1CO1 | 25.0 | 27.3 | <1 |
| CC(=O)CSSCCF | CC(O)=CSSCCF | 21.9 | 24.9 | <1 |
| CC(=O)CSSCCF | C=C(O)CSSCCF | 42.9 | 46.5 | <1 |
| CC(=O)CSSCc1ccccc1 | C=C(O)CSSCc1ccccc1 | 48.0 | 49.9 | <1 |
| CC(=O)CSSCc1ccccc1 | CC(O)=CSSCc1ccccc1 | 23.8 | 25.8 | <1 |
| CC(=O)NCSSCN | CC(O)=NCSSCN | 51.4 | 52.7 | <1 |
| CC(=O)NCSSCN | C=C(O)NCSSCN | 111.1 | 116.8 | <1 |
| CC(=O)OCSSCBr | C=C(O)OCSSCBr | 110.5 | 114.5 | <1 |
| CC(C)CSSCC(=O)O | CC(C)CSSC=C(O)O | 76.5 | 76.4 | <1 |
| CCCSSCC(=O)O | CCCSSC=C(O)O | 78.0 | 77.9 | <1 |